## Tautomeric equilibria, computed (gas phase, 298.15 K, machine-learned potential, ±0.5 kcal/mol)

tautomer A,tautomer B,ΔH (A to B) (kcal/mol),ΔG (A to B) (kcal/mol)
CC(C)CN(C)C(O)=CC(=O)O,CC(C)CN(C)C(=O)CC(=O)O,-5.6,-6.4
CC(C)CN(C)C(=O)C=C(O)O,CC(C)CN(C)C(=O)CC(=O)O,-8.3,-8.9